## Calculated geometry (isolated molecules, Å, at the energy minimum)

### C#CC[C@H](CO)CC(F)F, C7H10F2O

Rotational constants (GHz): 2.436, 0.644, 0.601

20
C#CC[C@H](CO)CC(F)F C7H10F2O
F -2.714 2.264 -1.022
H 3.990 -2.356 0.187
C 3.009 -2.053 -0.083
C -1.113 0.562 -0.861
H -1.846 1.882 0.720
H 0.456 -1.316 -1.862
H -1.881 -0.178 -0.634
O -0.894 -0.553 1.718
C 1.895 -1.724 -0.403
F -0.661 2.852 -0.548
H 0.189 1.215 1.586
H 1.006 0.805 -0.619
H -1.034 0.647 -1.945
H 1.164 -0.261 1.614
H -0.795 -0.695 2.660
C 0.551 -1.288 -0.775
C -1.600 1.884 -0.340
H -0.183 -1.986 -0.369
C 0.226 0.124 -0.271
C 0.234 0.177 1.246

### CN1CC[C@H](CN)CC1=O, C7H14N2O

Rotational constants (GHz): 2.749, 0.806, 0.653

24
CN1CC[C@H](CN)CC1=O C7H14N2O
H 3.581 0.848 -0.428
H -1.349 1.603 0.013
N 1.488 0.915 -0.613
C -0.255 -0.831 -0.785
H -0.843 -0.330 -1.560
H -0.788 1.502 1.670
C -0.754 -0.383 0.576
H -3.272 -2.541 0.918
H -0.387 -1.904 -0.909
H 2.966 1.222 -2.047
H -2.552 -0.298 1.741
C 2.807 1.385 -0.982
H 1.530 -0.639 -1.972
H -1.891 -2.601 1.763
C 0.741 1.673 0.240
C -0.608 1.128 0.663
H -0.119 -0.844 1.344
H 2.877 2.442 -0.753
C 1.207 -0.475 -0.942
O 1.106 2.776 0.624
H -2.812 -0.457 0.008
H 1.819 -1.128 -0.308
N -2.302 -2.260 0.904
C -2.191 -0.804 0.838

### CO[C@@H]1CC[C@@H](N)CC1, C7H15NO

Rotational constants (GHz): 3.916, 0.909, 0.784

24
CO[C@@H]1CC[C@@H](N)CC1 C7H15NO
N 1.141 -2.884 -0.774
H 0.134 -1.739 1.357
H 1.876 -1.526 1.431
C 0.778 0.322 1.222
H -1.074 -1.483 -0.845
H -1.764 3.839 0.874
H 1.979 -3.244 -0.334
C 1.034 -1.444 -0.551
H 1.637 0.889 0.854
H 1.225 -3.080 -1.763
C -0.464 0.854 0.534
H 0.422 1.143 -1.381
H 1.894 -0.892 -0.958
C -0.412 0.573 -0.963
H -1.321 0.922 -1.452
C -0.221 -0.917 -1.229
O -0.536 2.241 0.818
H -0.173 -1.105 -2.304
H -2.090 2.742 -0.477
C -1.809 2.795 0.577
H -1.349 0.357 0.959
C 0.968 -1.165 0.943
H 0.702 0.511 2.293
H -2.576 2.287 1.170

### C=C[C@H](N/C=C/N(C)C)C(C)(C)C, C11H22N2

Rotational constants (GHz): 1.450, 0.387, 0.340

35
C=C[C@H](N/C=C/N(C)C)C(C)(C)C C11H22N2
C 0.481 1.566 -0.267
C -0.642 -2.739 1.869
H -0.112 2.008 -3.882
H -0.482 -3.319 2.779
H 1.089 2.447 -0.121
H -0.345 -2.648 -2.321
H 0.975 3.660 -2.128
H -1.539 3.067 -3.927
C 0.322 -1.484 -0.695
H 1.950 -2.746 1.068
H -0.486 -3.394 1.015
H 2.466 -1.232 1.813
H -1.656 -2.031 -1.174
H -0.483 4.599 -2.512
N 0.856 0.494 0.565
H -0.121 4.185 -0.833
H 0.785 0.071 3.257
C -0.606 -2.086 -1.436
C -0.079 3.826 -1.860
C 0.031 -0.699 3.088
N -0.879 2.633 -1.997
H -0.946 -0.217 3.020
C 0.042 -0.709 0.565
H -1.085 0.660 -1.357
H 1.046 0.822 1.498
C 0.313 -1.547 1.844
C -1.062 2.251 -3.386
H -1.682 -2.407 1.860
H 1.366 -1.532 -0.985
C 1.754 -2.053 1.886
H -1.031 -0.455 0.583
H 0.033 -1.336 3.973
H -1.708 1.376 -3.439
C -0.500 1.552 -1.184
H 1.934 -2.583 2.822

### CCOc1ccc(C(=O)Nc2ccc[nH]2)cc1S(C)(=O)=O, C14H16N2O4S

Rotational constants (GHz): 0.610, 0.130, 0.110

37
CCOc1ccc(C(=O)Nc2ccc[nH]2)cc1S(C)(=O)=O C14H16N2O4S
C 1.096 -6.335 -0.704
O -0.403 3.255 0.951
H -1.100 -4.686 -2.535
N 0.110 -2.921 -0.588
H -0.094 -7.202 -2.316
H -0.679 3.922 -2.968
H 1.715 -7.115 -0.301
C 0.487 1.202 1.881
C -0.121 1.942 0.867
H -0.123 5.838 1.266
O -1.404 1.191 -2.727
H -1.741 5.336 1.772
C -0.200 3.910 2.204
O -2.475 2.750 -1.123
C 0.758 -0.145 1.690
H -0.601 -2.447 -1.115
C -0.688 5.327 2.043
O 1.567 -2.768 1.145
C 0.274 -4.278 -0.879
H 0.861 3.882 2.462
C -0.357 -5.034 -1.838
H 1.238 -0.722 2.468
C -0.447 1.298 -0.338
C -0.179 3.401 -2.154
C 0.429 -0.789 0.501
H -0.558 5.869 2.977
C 0.174 -6.348 -1.720
H -0.415 -0.473 -1.480
H -0.006 4.066 -1.315
C -0.166 -0.047 -0.517
H 0.753 1.670 2.816
N 1.150 -5.062 -0.196
H 0.740 2.939 -2.504
H 1.705 -4.703 0.562
S -1.296 2.133 -1.649
H -0.762 3.382 2.977
C 0.760 -2.239 0.387

### N#Cc1nnc(NC[C@H]2[C@@H]3CSC[C@]34COCN[C@H]24)s1, C12H15N5OS2

Rotational constants (GHz): 0.562, 0.155, 0.141

35
N#Cc1nnc(NC[C@H]2[C@@H]3CSC[C@]34COCN[C@H]24)s1 C12H15N5OS2
C -2.305 -1.717 0.062
C -5.932 -0.881 0.664
C 0.850 -0.792 0.272
S 2.581 1.132 -2.890
N -3.691 -0.770 1.518
H 3.044 2.233 -0.295
H -0.911 0.887 1.992
C 0.083 -2.097 0.368
N -2.408 -1.105 1.222
H 0.617 2.496 2.902
N -7.077 -0.712 0.675
C 1.423 -0.330 -1.089
H 1.604 -0.785 1.058
C -4.531 -1.121 0.591
H -0.209 -2.277 1.403
H 2.861 0.841 0.777
H 0.632 -0.531 -1.822
H 1.499 0.983 2.561
H 3.605 -0.294 -1.184
C 1.218 1.115 -0.653
H -0.833 0.450 -0.365
H 0.250 1.763 -2.490
C 1.178 1.905 -1.940
S -3.812 -1.922 -0.773
H 0.713 -2.926 0.046
N -1.127 -2.132 -0.446
H -1.141 -2.687 -1.280
C 0.066 0.586 0.236
H 2.858 -1.243 -2.490
C 0.923 1.813 2.115
O 1.775 2.521 1.251
C 2.735 -0.387 -1.831
C 2.321 1.651 0.273
N -0.250 1.369 1.395
H 1.390 2.966 -1.830